# Electron affinities of radicals (computed, gas phase, 298.15 K, ±0.02 eV)

radical                 anion                    electron affinity (eV)
CS(=O)(=O)[CH]OC(=O)O   CS(=O)(=O)[CH-]OC(=O)O   2.565
[CH2]S(=O)(=O)COC(=O)O  [CH2-]S(=O)(=O)COC(=O)O  2.660
CS(=O)(=O)COC([O])=O    CS(=O)(=O)COC(=O)[O-]    4.565